Calculated bond dissociation enthalpies of CC(C)(C)c1cccc(NCO)c1 (isolated molecules, 298.15 K, machine-learned potential, ±0.02 eV)

| bond | radicals formed | bond dissociation enthalpy (eV) |
| --- | --- | --- |
| C-C | [CH3] (methyl radical) + C[C](C)c1cccc(NCO)c1 | 3.292 |
| C-C | C[C](C)C (tert-butyl radical) + OCNc1c[c]ccc1 | 4.260 |
| C-N | CC(C)(C)c1c[c]ccc1 + [NH]CO | 4.376 |
| C-N | CC(C)(C)c1cccc([NH])c1 + [CH2]O | 3.227 |
| C-O | [CH2]Nc1cccc(C(C)(C)C)c1 + [OH] (hydroxyl radical) | 3.904 |
| C-H | [CH2]C(C)(C)c1cccc(NCO)c1 + [H] (hydrogen atom) | 4.438 |
| C-H | CC(C)(C)c1[c]ccc(NCO)c1 + [H] (hydrogen atom) | 4.876 |
| C-H | CC(C)(C)c1c[c]cc(NCO)c1 + [H] (hydrogen atom) | 4.866 |
| C-H | CC(C)(C)c1cc[c]c(NCO)c1 + [H] (hydrogen atom) | 4.866 |
| N-H | CC(C)(C)c1cccc([N]CO)c1 + [H] (hydrogen atom) | 3.888 |
| C-H | CC(C)(C)c1cccc(N[CH]O)c1 + [H] (hydrogen atom) | 4.076 |
| O-H | CC(C)(C)c1cccc(NC[O])c1 + [H] (hydrogen atom) | 4.620 |
| C-H | CC(C)(C)c1[c]c(NCO)ccc1 + [H] (hydrogen atom) | 4.787 |